## Bond strengths, computed (gas phase, 298.15 K, machine-learned potential, ±2 kJ/mol)

### N#Cc1cccnc1Cc1ccccc1

| bond | radicals formed | bond dissociation enthalpy (kJ/mol) |
| --- | --- | --- |
| C-C | [C]#N + [c]1cccnc1Cc1ccccc1 | 560.6 |
| C-C | N#Cc1[c]nccc1 + benzyl radical ([CH2]c1ccccc1) | 377.3 |
| C-C | [CH2]c1ncccc1C#N + phenyl radical ([c]1ccccc1) | 385.7 |
| C-H | N#Cc1[c]ccnc1Cc1ccccc1 + hydrogen atom ([H]) | 475.7 |
| C-H | N#Cc1c[c]cnc1Cc1ccccc1 + hydrogen atom ([H]) | 477.8 |
| C-H | N#Cc1cc[c]nc1Cc1ccccc1 + hydrogen atom ([H]) | 450.7 |
| C-H | N#Cc1cccnc1[CH]c1ccccc1 + hydrogen atom ([H]) | 344.5 |
| C-H | N#Cc1cccnc1Cc1[c]cccc1 + hydrogen atom ([H]) | 473.8 |
| C-H | N#Cc1cccnc1Cc1c[c]ccc1 + hydrogen atom ([H]) | 470.8 |
| C-H | N#Cc1cccnc1Cc1cc[c]cc1 + hydrogen atom ([H]) | 472.2 |

### N#Cc1cccnc1O

| bond | radicals formed | bond dissociation enthalpy (kJ/mol) |
| --- | --- | --- |
| C-C | [C]#N + Oc1[c]cccn1 | 559.2 |
| C-O | N#Cc1[c]nccc1 + hydroxyl radical ([OH]) | 484.2 |
| C-H | N#Cc1[c]ccnc1O + hydrogen atom ([H]) | 478.9 |
| C-H | N#Cc1c[c]cnc1O + hydrogen atom ([H]) | 482.8 |
| C-H | N#Cc1cc[c]nc1O + hydrogen atom ([H]) | 456.3 |
| O-H | N#Cc1cccnc1[O] + hydrogen atom ([H]) | 411.7 |

### N#Cc1cccnc1ON=O

| bond | radicals formed | bond dissociation enthalpy (kJ/mol) |
| --- | --- | --- |
| C-C | [C]#N + O=NOc1[c]cccn1 | 556.6 |
| C-O | N#Cc1[c]nccc1 + [O]N=O | 300.5 |
| N-O | N#Cc1cccnc1[O] + [N]=O | 105.2 |
| C-H | N#Cc1[c]ccnc1ON=O + hydrogen atom ([H]) | 477.9 |
| C-H | N#Cc1c[c]cnc1ON=O + hydrogen atom ([H]) | 481.4 |
| C-H | N#Cc1cc[c]nc1ON=O + hydrogen atom ([H]) | 454.0 |

### N#Cc1ncccc1-c1ccc(Cl)cc1

| bond | radicals formed | bond dissociation enthalpy (kJ/mol) |
| --- | --- | --- |
| C-C | [C]#N + Clc1ccc(-c2[c]nccc2)cc1 | 520.6 |
| C-C | N#Cc1[c]cccn1 + Clc1cc[c]cc1 | 500.0 |
| C-Cl | N#Cc1ncccc1-c1cc[c]cc1 + chlorine atom ([Cl]) | 405.6 |
| C-H | N#Cc1n[c]ccc1-c1ccc(Cl)cc1 + hydrogen atom ([H]) | 453.7 |
| C-H | N#Cc1nc[c]cc1-c1ccc(Cl)cc1 + hydrogen atom ([H]) | 475.7 |
| C-H | N#Cc1ncc[c]c1-c1ccc(Cl)cc1 + hydrogen atom ([H]) | 473.0 |
| C-H | N#Cc1ncccc1-c1[c]cc(Cl)cc1 + hydrogen atom ([H]) | 473.0 |
| C-H | N#Cc1ncccc1-c1c[c]c(Cl)cc1 + hydrogen atom ([H]) | 480.8 |

### N#Cc1ncccc1C(F)(F)F

| bond | radicals formed | bond dissociation enthalpy (kJ/mol) |
| --- | --- | --- |
| C-C | [C]#N + FC(F)(F)c1[c]nccc1 | 514.3 |
| C-C | N#Cc1[c]cccn1 + F[C](F)F | 448.7 |
| C-F | N#Cc1ncccc1[C](F)F + fluorine atom ([F]) | 491.1 |
| C-H | N#Cc1n[c]ccc1C(F)(F)F + hydrogen atom ([H]) | 455.6 |
| C-H | N#Cc1nc[c]cc1C(F)(F)F + hydrogen atom ([H]) | 479.1 |
| C-H | N#Cc1ncc[c]c1C(F)(F)F + hydrogen atom ([H]) | 478.9 |

### N#Cc1ncccc1CN

| bond | radicals formed | bond dissociation enthalpy (kJ/mol) |
| --- | --- | --- |
| C-C | [C]#N + NCc1[c]nccc1 | 529.3 |
| C-C | N#Cc1[c]cccn1 + [CH2]N | 411.7 |
| C-N | [CH2]c1cccnc1C#N + amino radical ([NH2]) | 308.1 |
| C-H | N#Cc1n[c]ccc1CN + hydrogen atom ([H]) | 453.5 |
| C-H | N#Cc1nc[c]cc1CN + hydrogen atom ([H]) | 474.3 |
| C-H | N#Cc1ncc[c]c1CN + hydrogen atom ([H]) | 472.0 |
| C-H | N#Cc1ncccc1[CH]N + hydrogen atom ([H]) | 329.1 |
| N-H | N#Cc1ncccc1C[NH] + hydrogen atom ([H]) | 416.9 |